Bonds broken and formed (calculated, gas phase, 298.15 K, bond dissociation enthalpies in kJ/mol, ±1.8 kJ/mol):

CC=C=CO + OO -> OC=C=CO + CO
Broken: C-C in CC=C=CO 323, O-O in OO 210
Formed: C-O in OC=C=CO 353, C-O in CO 384
ΔH = 533 - 737 = -204 kJ/mol